Enthalpies of homolysis of C=Cc1cc(F)no1, calculated (gas phase, 298.15 K, ±0.5 kcal/mol)

bond: radicals formed, enthalpy of homolysis (kcal/mol)
C-C: [CH]=C + Fc1c[c]on1, 125.0
C-F: C=Cc1c[c]no1 + [F], 127.5
C-H: [CH]=Cc1cc(F)no1 + [H], 112.7
C-H: C=[C]c1cc(F)no1 + [H], 106.1
C-H: C=Cc1[c]c(F)no1 + [H], 122.8